Bond lengths and angles, calculated (gas phase, atoms numbered as in the SMILES, hydrogens last)

C[C@@H]1N[C@@H](Cl)[C@@H](C(F)F)C[C@](C#N)([C@H](CO)C(C)(C)C)S1:

| bond | length (Å) |
| --- | --- |
| C1-C2 | 1.519 |
| C2-N3 | 1.437 |
| N3-C4 | 1.424 |
| C4-Cl5 | 1.821 |
| C4-C6 | 1.541 |
| C6-C7 | 1.519 |
| C7-F8 | 1.360 |
| C7-F9 | 1.362 |
| C6-C10 | 1.531 |
| C10-C11 | 1.562 |
| C11-C12 | 1.474 |
| C12#N13 | 1.158 |
| C11-C14 | 1.568 |
| C14-C15 | 1.536 |
| C15-O16 | 1.418 |
| C14-C17 | 1.568 |
| C17-C18 | 1.534 |
| C17-C19 | 1.530 |
| C17-C20 | 1.535 |
| C11-S21 | 1.831 |
| S21-C2 | 1.840 |
| C1-H22 | 1.087 |
| C1-H23 | 1.088 |
| C1-H24 | 1.092 |
| C2-H25 | 1.091 |
| N3-H26 | 1.010 |
| C4-H27 | 1.085 |
| C6-H28 | 1.092 |
| C7-H29 | 1.089 |
| C10-H30 | 1.089 |
| C10-H31 | 1.091 |
| C14-H32 | 1.097 |
| C15-H33 | 1.086 |
| C15-H34 | 1.092 |
| O16-H35 | 0.958 |
| C18-H36 | 1.090 |
| C18-H37 | 1.090 |
| C18-H38 | 1.092 |
| C19-H39 | 1.091 |
| C19-H40 | 1.088 |
| C19-H41 | 1.088 |
| C20-H42 | 1.089 |
| C20-H43 | 1.090 |
| C20-H44 | 1.091 |

| angle | value (degrees) |
| --- | --- |
| C1-C2-N3 | 109.3 |
| C1-C2-S21 | 106.7 |
| N3-C2-S21 | 114.4 |
| C2-N3-C4 | 120.3 |
| N3-C4-Cl5 | 108.6 |
| N3-C4-C6 | 118.8 |
| Cl5-C4-C6 | 109.1 |
| C4-C6-C7 | 108.3 |
| C4-C6-C10 | 114.8 |
| C7-C6-C10 | 109.2 |
| C6-C7-F8 | 110.0 |
| C6-C7-F9 | 110.2 |
| F8-C7-F9 | 106.5 |
| C6-C10-C11 | 118.3 |

C[C@@H]1N[C@@H](Cl)N[C@@](NO)(NC(=O)[C@@H]2CCCOC2)[C@@H]1OC(F)(F)F:

| bond | length (Å) |
| --- | --- |
| C1-C2 | 1.514 |
| C2-N3 | 1.458 |
| N3-C4 | 1.406 |
| C4-Cl5 | 1.888 |
| C4-N6 | 1.427 |
| N6-C7 | 1.453 |
| C7-N8 | 1.456 |
| N8-O9 | 1.432 |
| C7-N10 | 1.453 |
| N10-C11 | 1.359 |
| C11=O12 | 1.225 |
| C11-C13 | 1.509 |
| C13-C14 | 1.533 |
| C14-C15 | 1.523 |
| C15-C16 | 1.518 |
| C16-O17 | 1.418 |
| O17-C18 | 1.413 |
| C7-C19 | 1.543 |
| C19-O20 | 1.438 |
| O20-C21 | 1.338 |
| C21-F22 | 1.320 |
| C21-F23 | 1.337 |
| C21-F24 | 1.340 |
| C19-C2 | 1.524 |
| C18-C13 | 1.527 |
| C1-H25 | 1.088 |
| C1-H26 | 1.087 |
| C1-H27 | 1.090 |
| C2-H28 | 1.096 |
| N3-H29 | 1.010 |
| C4-H30 | 1.083 |
| N6-H31 | 1.012 |
| N8-H32 | 1.016 |
| O9-H33 | 0.959 |
| N10-H34 | 1.007 |
| C13-H35 | 1.093 |
| C14-H36 | 1.091 |
| C14-H37 | 1.093 |
| C15-H38 | 1.091 |
| C15-H39 | 1.092 |
| C16-H40 | 1.098 |
| C16-H41 | 1.088 |
| C18-H42 | 1.095 |
| C18-H43 | 1.089 |
| C19-H44 | 1.089 |

| angle | value (degrees) |
| --- | --- |
| C1-C2-N3 | 109.3 |
| C1-C2-C19 | 112.9 |
| N3-C2-C19 | 107.8 |
| C2-N3-C4 | 116.2 |
| N3-C4-Cl5 | 111.4 |
| N3-C4-N6 | 114.7 |
| Cl5-C4-N6 | 108.7 |
| C4-N6-C7 | 117.6 |
| N6-C7-N8 | 106.4 |
| N6-C7-N10 | 107.4 |
| N6-C7-C19 | 112.0 |
| N8-C7-N10 | 113.2 |
| N8-C7-C19 | 109.3 |
| N10-C7-C19 | 108.5 |

C[C@@H]1N[C@@](F)(B(O)OC(N)=O)[C@@H](C)[C@H]1[P@](C)CF:

| bond | length (Å) |
| --- | --- |
| C1-C2 | 1.522 |
| C2-N3 | 1.472 |
| N3-C4 | 1.401 |
| C4-F5 | 1.470 |
| C4-B6 | 1.585 |
| B6-O7 | 1.337 |
| B6-O8 | 1.402 |
| O8-C9 | 1.353 |
| C9-N10 | 1.345 |
| C9=O11 | 1.214 |
| C4-C12 | 1.523 |
| C12-C13 | 1.525 |
| C12-C14 | 1.550 |
| C14-P15 | 1.845 |
| P15-C16 | 1.836 |
| P15-C17 | 1.840 |
| C17-F18 | 1.396 |
| C14-C2 | 1.545 |
| C1-H19 | 1.091 |
| C1-H20 | 1.089 |
| C1-H21 | 1.089 |
| C2-H22 | 1.095 |
| N3-H23 | 1.008 |
| O7-H24 | 0.972 |
| N10-H25 | 1.001 |
| N10-H26 | 1.000 |
| C12-H27 | 1.089 |
| C13-H28 | 1.089 |
| C13-H29 | 1.090 |
| C13-H30 | 1.088 |
| C14-H31 | 1.091 |
| C16-H32 | 1.089 |
| C16-H33 | 1.089 |
| C16-H34 | 1.089 |
| C17-H35 | 1.090 |
| C17-H36 | 1.091 |

| angle | value (degrees) |
| --- | --- |
| C1-C2-N3 | 112.2 |
| C1-C2-C14 | 112.9 |
| N3-C2-C14 | 103.2 |
| C2-N3-C4 | 110.4 |
| N3-C4-F5 | 110.8 |
| N3-C4-B6 | 115.2 |
| N3-C4-C12 | 103.2 |
| F5-C4-B6 | 100.7 |
| F5-C4-C12 | 105.5 |
| B6-C4-C12 | 120.9 |
| C4-B6-O7 | 122.0 |
| C4-B6-O8 | 114.4 |
| O7-B6-O8 | 123.5 |
| B6-O8-C9 | 122.1 |

C[C@@H]1N[C@](F)(B(O)OC(N)=O)[C@@H](C)[C@H]1[P@](C)CF:

| bond | length (Å) |
| --- | --- |
| C1-C2 | 1.525 |
| C2-N3 | 1.462 |
| N3-C4 | 1.417 |
| C4-F5 | 1.441 |
| C4-B6 | 1.585 |
| B6-O7 | 1.339 |
| B6-O8 | 1.399 |
| O8-C9 | 1.353 |
| C9-N10 | 1.345 |
| C9=O11 | 1.214 |
| C4-C12 | 1.529 |
| C12-C13 | 1.517 |
| C12-C14 | 1.544 |
| C14-P15 | 1.864 |
| P15-C16 | 1.838 |
| P15-C17 | 1.854 |
| C17-F18 | 1.398 |
| C14-C2 | 1.535 |
| C1-H19 | 1.090 |
| C1-H20 | 1.090 |
| C1-H21 | 1.091 |
| C2-H22 | 1.092 |
| N3-H23 | 1.006 |
| O7-H24 | 0.973 |
| N10-H25 | 1.001 |
| N10-H26 | 1.001 |
| C12-H27 | 1.093 |
| C13-H28 | 1.090 |
| C13-H29 | 1.090 |
| C13-H30 | 1.087 |
| C14-H31 | 1.094 |
| C16-H32 | 1.088 |
| C16-H33 | 1.091 |
| C16-H34 | 1.090 |
| C17-H35 | 1.090 |
| C17-H36 | 1.086 |

| angle | value (degrees) |
| --- | --- |
| C1-C2-N3 | 113.0 |
| C1-C2-C14 | 112.7 |
| N3-C2-C14 | 102.0 |
| C2-N3-C4 | 113.6 |
| N3-C4-F5 | 109.1 |
| N3-C4-B6 | 113.5 |
| N3-C4-C12 | 104.7 |
| F5-C4-B6 | 104.8 |
| F5-C4-C12 | 108.5 |
| B6-C4-C12 | 116.1 |
| C4-B6-O7 | 121.5 |
| C4-B6-O8 | 115.0 |
| O7-B6-O8 | 123.5 |
| B6-O8-C9 | 122.2 |

C[C@@H]1N[C@@H](N(C)C)N(CO)[C@@]1(Sc1nncs1)B(O)OC#N:

| bond | length (Å) |
| --- | --- |
| C1-C2 | 1.513 |
| C2-N3 | 1.466 |
| N3-C4 | 1.462 |
| C4-N5 | 1.447 |
| N5-C6 | 1.457 |
| N5-C7 | 1.455 |
| C4-N8 | 1.459 |
| N8-C9 | 1.439 |
| C9-O10 | 1.418 |
| N8-C11 | 1.419 |
| C11-S12 | 1.915 |
| S12-C13 | 1.738 |
| C13:N14 | 1.308 |
| N14:N15 | 1.361 |
| N15:C16 | 1.303 |
| C16:S17 | 1.711 |
| C11-B18 | 1.592 |
| B18-O19 | 1.327 |
| B18-O20 | 1.420 |
| O20-C21 | 1.292 |
| C21#N22 | 1.159 |
| C11-C2 | 1.551 |
| S17:C13 | 1.719 |
| C1-H23 | 1.088 |
| C1-H24 | 1.089 |
| C1-H25 | 1.090 |
| C2-H26 | 1.091 |
| N3-H27 | 1.013 |
| C4-H28 | 1.094 |
| C6-H29 | 1.088 |
| C6-H30 | 1.097 |
| C6-H31 | 1.089 |
| C7-H32 | 1.088 |
| C7-H33 | 1.097 |
| C7-H34 | 1.089 |
| C9-H35 | 1.091 |
| C9-H36 | 1.095 |
| O10-H37 | 0.960 |
| C16-H38 | 1.078 |
| O19-H39 | 0.975 |

| angle | value (degrees) |
| --- | --- |
| C1-C2-N3 | 112.1 |
| C1-C2-C11 | 118.3 |
| N3-C2-C11 | 103.6 |
| C2-N3-C4 | 107.0 |
| N3-C4-N5 | 115.8 |
| N3-C4-N8 | 104.5 |
| N5-C4-N8 | 110.7 |
| C4-N5-C6 | 113.6 |
| C4-N5-C7 | 110.9 |
| C6-N5-C7 | 109.9 |
| C4-N8-C9 | 120.2 |
| C4-N8-C11 | 112.5 |
| C9-N8-C11 | 123.1 |
| N8-C9-O10 | 105.6 |

C[C@@H]1N[C@@H](N(C)C)N(CO)[C@]1(Sc1nncs1)B(O)OC#N:

| bond | length (Å) |
| --- | --- |
| C1-C2 | 1.514 |
| C2-N3 | 1.470 |
| N3-C4 | 1.465 |
| C4-N5 | 1.450 |
| N5-C6 | 1.460 |
| N5-C7 | 1.459 |
| C4-N8 | 1.472 |
| N8-C9 | 1.457 |
| C9-O10 | 1.408 |
| N8-C11 | 1.486 |
| C11-S12 | 1.823 |
| S12-C13 | 1.755 |
| C13:N14 | 1.307 |
| N14:N15 | 1.364 |
| N15:C16 | 1.304 |
| C16:S17 | 1.711 |
| C11-B18 | 1.591 |
| B18-O19 | 1.334 |
| B18-O20 | 1.399 |
| O20-C21 | 1.294 |
| C21#N22 | 1.159 |
| C11-C2 | 1.550 |
| S17:C13 | 1.725 |
| C1-H23 | 1.089 |
| C1-H24 | 1.090 |
| C1-H25 | 1.089 |
| C2-H26 | 1.093 |
| N3-H27 | 1.012 |
| C4-H28 | 1.107 |
| C6-H29 | 1.100 |
| C6-H30 | 1.087 |
| C6-H31 | 1.088 |
| C7-H32 | 1.088 |
| C7-H33 | 1.085 |
| C7-H34 | 1.101 |
| C9-H35 | 1.086 |
| C9-H36 | 1.084 |
| O10-H37 | 0.964 |
| C16-H38 | 1.078 |
| O19-H39 | 0.972 |

| angle | value (degrees) |
| --- | --- |
| C1-C2-N3 | 112.2 |
| C1-C2-C11 | 117.2 |
| N3-C2-C11 | 103.0 |
| C2-N3-C4 | 108.6 |
| N3-C4-N5 | 112.3 |
| N3-C4-N8 | 106.3 |
| N5-C4-N8 | 111.6 |
| C4-N5-C6 | 109.5 |
| C4-N5-C7 | 110.9 |
| C6-N5-C7 | 108.8 |
| C4-N8-C9 | 114.4 |
| C4-N8-C11 | 101.7 |
| C9-N8-C11 | 116.7 |
| N8-C9-O10 | 115.0 |